# Enthalpies of homolysis, calculated (gas phase, 298.15 K, some bonds left out, ±0.5 kcal/mol)

## C=CC1CN1[N+](=O)[O-]

bond: radicals formed | enthalpy of homolysis (kcal/mol)
N-N: C=CC1C[N]1 + O=[N+][O-] | 41.6
C-H: C=C[C]1CN1[N+](=O)[O-] + [H] | 95.1
C-H: C=CC1[CH]N1[N+](=O)[O-] + [H] | 106.7
C-C: [CH]=C + O=[N+]([O-])N1[CH]C1 | 109.4
C-H: C=[C]C1CN1[N+](=O)[O-] + [H] | 109.6
C-H: [CH]=CC1CN1[N+](=O)[O-] + [H] | 112.6

## C=CCC1CN1C(=C)C

C-C: [CH2]C=C + C=C(C)N1[CH]C1 | 82.2
C-H: C=C[CH]C1CN1C(=C)C + [H] | 85.0
C-H: [CH2]C(=C)N1CC1CC=C + [H] | 89.9
C-N: C=CCC1C[N]1 + C=[C]C | 93.2
C-C: [CH]=C + [CH2]C1CN1C(=C)C | 98.8
C-C: C=[C]N1CC1CC=C + [CH3] | 99.3
C-H: C=CCC1[CH]N1C(=C)C + [H] | 104.5
C-H: C=CC[C]1CN1C(=C)C + [H] | 105.2
C-H: C=[C]CC1CN1C(=C)C + [H] | 108.6
C-H: [CH]=CCC1CN1C(=C)C + [H] | 111.1
C-H: [CH]=C(C)N1CC1CC=C + [H] | 113.7

## C=CCC1CN1C1CC1

C-C: [CH2]C=C + [CH]1CN1C1CC1 | 82.1
C-H: C=C[CH]C1CN1C1CC1 + [H] | 84.9
C-N: C=CCC1C[N]1 + [CH]1CC1 | 89.4
C-C: [CH]=C + [CH2]C1CN1C1CC1 | 98.8
C-H: C=CCC1CN1[C]1CC1 + [H] | 102.2
C-H: C=CC[C]1CN1C1CC1 + [H] | 104.4
C-H: C=CCC1[CH]N1C1CC1 + [H] | 104.6
C-H: C=[C]CC1CN1C1CC1 + [H] | 107.9
C-H: C=CCC1CN1C1[CH]C1 + [H] | 109.0
C-H: [CH]=CCC1CN1C1CC1 + [H] | 111.0

## C=CCC1CN1CC#N

C-N: C=CCC1C[N]1 + [CH2]C#N | 71.5
C-C: [CH2]C=C + N#CCN1[CH]C1 | 82.6
C-H: C=C[CH]C1CN1CC#N + [H] | 86.1
C-H: C=CCC1CN1[CH]C#N + [H] | 87.5
C-C: [CH]=C + [CH2]C1CN1CC#N | 98.8
C-H: C=CCC1[CH]N1CC#N + [H] | 105.4
C-H: C=CC[C]1CN1CC#N + [H] | 105.6
C-H: C=[C]CC1CN1CC#N + [H] | 108.4
C-H: [CH]=CCC1CN1CC#N + [H] | 111.2
C-C: [CH2]N1CC1CC=C + [C]#N | 114.6

## C=CCN1CC1

C-N: [CH2]C=C + C1C[N]1 | 64.3
C-H: C=C[CH]N1CC1 + [H] | 81.4
C-C: [CH]=C + [CH2]N1CC1 | 96.2
C-H: C=CCN1[CH]C1 + [H] | 104.6
C-H: C=[C]CN1CC1 + [H] | 108.8
C-H: [CH]=CCN1CC1 + [H] | 111.1

## CC(=O)C1CN1Br

Br-N: CC(=O)C1C[N]1 + [Br] | 45.4
C-C: [CH3] + O=[C]C1CN1Br | 87.0
C-H: [CH2]C(=O)C1CN1Br + [H] | 96.8

## CC(=O)CC1CN1O

N-O: CC(=O)CC1C[N]1 + [OH] | 61.0
C-C: C[C]=O + [CH2]C1CN1O | 80.9
C-C: [CH3] + O=[C]CC1CN1O | 85.0
O-H: CC(=O)CC1CN1[O] + [H] | 86.3
C-H: CC(=O)[CH]C1CN1O + [H] | 90.2
C-C: [CH2]C(C)=O + ON1[CH]C1 | 90.6
C-H: [CH2]C(=O)CC1CN1O + [H] | 96.3
C-H: CC(=O)C[C]1CN1O + [H] | 103.4
C-H: CC(=O)CC1[CH]N1O + [H] | 104.6

## CC(=O)CN1CC1

C-N: [CH2]C(C)=O + C1C[N]1 | 72.4
C-C: C[C]=O + [CH2]N1CC1 | 78.5
C-C: [CH3] + O=[C]CN1CC1 | 85.4
C-H: [CH2]C(=O)CN1CC1 + [H] | 95.6
C-H: CC(=O)CN1[CH]C1 + [H] | 104.8